Calculated proton affinities (isolated molecules, 298.15 K, ±0.5 kcal/mol):

**COCCF**

ion formed,atom,proton affinity (kcal/mol)
C[OH+]CCF,O,190.7

**NC(B(O)O)C(=O)NCCCl**

ion formed,atom,proton affinity (kcal/mol)
[NH3+]C(B(O)O)C(=O)NCCCl,N,222.3
NC(B(O)O)C(=[OH+])NCCCl,O,219.7

**OC1CCCC(C(F)(F)F)C1**

ion formed,atom,proton affinity (kcal/mol)
[OH2+]C1CCCC(C(F)(F)F)C1,O,191.7

**C#Cc1cc(C2CC2)nc(C#C)n1**

ion formed,atom,proton affinity (kcal/mol)
C#Cc1cc(C2CC2)nc(C#C)[nH+]1,N,223.5
C#Cc1cc(C2CC2)[nH+]c(C#C)n1,N,220.5

**CN(C)CC(O)CN(C)C**

ion formed,atom,proton affinity (kcal/mol)
CN(C)CC(O)C[NH+](C)C,N,241.3

**C=Cc1ccc2nc(Cl)[nH]c2c1**

ion formed,atom,proton affinity (kcal/mol)
C=Cc1ccc2[nH+]c(Cl)[nH]c2c1,N,223.0

**C=CC(=O)CCN**

ion formed,atom,proton affinity (kcal/mol)
C=CC(=O)CC[NH3+],N,225.9